Calculated electron affinities of radicals (gas phase, 298.15 K, ±0.5 kcal/mol)

radical: anion, electron affinity (kcal/mol)
C[Si](C)(C)OB([O])C(O)C(c1cc(OC(F)(F)F)nnn1)C(F)F: C[Si](C)(C)OB([O-])C(O)C(c1cc(OC(F)(F)F)nnn1)C(F)F, 99.7
[C]#COC(=O)c1cc(C#N)c(C(=O)OC)nn1: [C-]#COC(=O)c1cc(C#N)c(C(=O)OC)nn1, 83.3
C1CC2[N]COC2CN1: C1CC2[N-]COC2CN1, 28.1
C1CC2NCOC2C[N]1: C1CC2NCOC2C[N-]1, 26.0
CC(C)c1cc([NH])on1: CC(C)c1cc([NH-])on1, 47.2
[NH]N1CCC(Br)C1: [NH-]N1CCC(Br)C1, 11.0
O=C1[CH]CC(S)CC1: O=C1[CH-]CC(S)CC1, 43.3
O=C1CCC([S])CC1: O=C1CCC([S-])CC1, 58.1